A molecule relaxed and distorted, calculated positions (Å). Atoms in the order of the SMILES, hydrogens last

**CC[C@H](C)OC(=O)CBr**

Relaxed:
Positions:
C1 0.400 2.163 0.891
C2 1.330 1.136 0.265
C3 0.772 -0.271 0.303
C4 1.718 -1.308 -0.260
O5 -0.437 -0.241 -0.502
C6 -1.371 -1.144 -0.201
O7 -1.266 -2.008 0.630
C8 -2.603 -0.943 -1.044
Br9 -3.616 0.552 -0.332
H10 0.208 1.925 1.938
H11 -0.558 2.188 0.373
H12 0.835 3.160 0.848
H13 2.287 1.123 0.790
H14 1.541 1.395 -0.775
H15 0.476 -0.540 1.318
H16 2.630 -1.337 0.336
H17 1.985 -1.053 -1.286
H18 1.263 -2.294 -0.242
H19 -2.354 -0.689 -2.067
H20 -3.240 -1.816 -0.981

5.238 eV higher:
Positions:
C1 0.270 2.096 0.958
C2 1.472 1.215 0.259
C3 0.910 -0.098 0.200
C4 1.781 -1.302 -0.312
O5 -0.475 -0.273 -0.554
C6 -1.422 -1.307 -0.228
O7 -1.279 -2.231 0.457
C8 -2.637 -0.971 -0.990
Br9 -3.568 0.446 -0.311
H10 0.302 1.918 1.888
H11 -0.550 2.180 0.159
H12 0.730 3.329 0.907
H13 2.343 1.090 1.025
H14 1.559 1.515 -0.848
H15 0.596 -0.626 1.436
H16 2.508 -1.250 0.300
H17 2.157 -1.123 -1.385
H18 1.418 -2.151 -0.104
H19 -2.391 -0.690 -2.023
H20 -3.240 -1.761 -1.024